**Bonds broken and formed (calculated, isolated molecules, 298.15 K, bond dissociation enthalpies in kJ/mol, from a machine-learned potential, ±2 kJ/mol)**

c1nnc2c(n1)CC2 + Cl → Clc1nnc2c(n1)CC2 + [H][H]: ΔH 67.1 kJ/mol
  broken: C-H in c1nnc2c(n1)CC2 458.8, Cl-H in Cl 431.1
  formed: C-Cl in Clc1nnc2c(n1)CC2 387.4, H-H in [H][H] 435.4

c1nnc2ccoc2n1 + CCl → C + Clc1coc2ncnnc12: ΔH 1.5 kJ/mol
  broken: H-C in c1nnc2ccoc2n1 506.1, C-Cl in CCl 349.7
  formed: H-C in C 438.0, C-Cl in Clc1coc2ncnnc12 416.3

c1nnc2ncsc2n1 + ClCl → Clc1nnc2ncsc2n1 + Cl: ΔH -115.1 kJ/mol
  broken: C-H in c1nnc2ncsc2n1 467.0, Cl-Cl in ClCl 242.0
  formed: C-Cl in Clc1nnc2ncsc2n1 393.0, H-Cl in Cl 431.1

c1nnc2nocc2n1 + ClCl → Cl + Clc1nnc2nocc2n1: ΔH -115.6 kJ/mol
  broken: H-C in c1nnc2nocc2n1 467.0, Cl-Cl in ClCl 242.0
  formed: H-Cl in Cl 431.1, C-Cl in Clc1nnc2nocc2n1 393.5

c1nnc2ocnc2n1 + CCl → C + Clc1nc2ncnnc2o1: ΔH -7.7 kJ/mol
  broken: H-C in c1nnc2ocnc2n1 494.7, C-Cl in CCl 349.7
  formed: H-C in C 438.0, C-Cl in Clc1nc2ncnnc2o1 414.1